Proton affinities (computed, gas phase, 298.15 K, ±0.5 kcal/mol):

CC(C)CSCS:

| ion formed | atom | proton affinity (kcal/mol) |
| --- | --- | --- |
| CC(C)C[SH+]CS | S | 200.7 |
| CC(C)CSC[SH2+] | S | 189.4 |

COC(=O)COC(=O)c1cccc(C(C)(C)C)c1:

| ion formed | atom | proton affinity (kcal/mol) |
| --- | --- | --- |
| COC(=O)COC(=[OH+])c1cccc(C(C)(C)C)c1 | O | 211.8 |
| COC(=O)C[OH+]C(=O)c1cccc(C(C)(C)C)c1 | O | 193.2 |

CSC1CCC(Br)C1:

| ion formed | atom | proton affinity (kcal/mol) |
| --- | --- | --- |
| C[SH+]C1CCC(Br)C1 | S | 206.2 |

NCCNC(=O)OCCc1ccccc1:

| ion formed | atom | proton affinity (kcal/mol) |
| --- | --- | --- |
| [NH3+]CCNC(=O)OCCc1ccccc1 | N | 238.8 |